Conformers of CC(=O)/C=C/C=C/C=C\OC(F)(F)F, computed (isolated molecules, atoms numbered as in the SMILES, hydrogens last, from a machine-learned potential, ±0.4 kJ/mol)

{"conformer": "1", "shape": "C1-C2-C4-C5 0°; C4-C5-C6-C7 -180°; C6-C7-C8-C9 180°; C8-C9-O10-C11 180°; C9-O10-C11-F12 180°", "relative_energy_kj_per_mol": 0.00}
{"conformer": "2", "shape": "C1-C2-C4-C5 -178°; C4-C5-C6-C7 -179°; C6-C7-C8-C9 -178°; C8-C9-O10-C11 -177°; C9-O10-C11-F12 -179°", "relative_energy_kj_per_mol": 1.59}
{"conformer": "3", "shape": "C1-C2-C4-C5 0°; C4-C5-C6-C7 179°; C6-C7-C8-C9 1°; C8-C9-O10-C11 177°; C9-O10-C11-F12 179°", "relative_energy_kj_per_mol": 10.49}
{"conformer": "4", "shape": "C1-C2-C4-C5 179°; C4-C5-C6-C7 179°; C6-C7-C8-C9 1°; C8-C9-O10-C11 176°; C9-O10-C11-F12 -60°", "relative_energy_kj_per_mol": 10.92}
{"conformer": "5", "shape": "C1-C2-C4-C5 1°; C4-C5-C6-C7 -21°; C6-C7-C8-C9 180°; C8-C9-O10-C11 -178°; C9-O10-C11-F12 -179°", "relative_energy_kj_per_mol": 13.84}